**Reaction thermochemistry, calculated (isolated molecules, 298.15 K, ±4 kJ/mol)**

reaction,reaction enthalpy (kJ/mol)
CN(CCl)c1ccc2cccc(C(=O)O)c2c1 + hydrogen chloride (Cl) = CN(C)c1ccc2cccc(C(=O)O)c2c1 + chlorine (ClCl),138.3